# Electron affinities of radicals (computed, gas phase, 298.15 K, machine-learned potential, ±0.6 kcal/mol)

radical: anion; electron affinity (kcal/mol)
[CH2]C(=O)C1CCC(Cl)CC1: [CH2-]C(=O)C1CCC(Cl)CC1; 48.1
CC(=O)[C]1CCC(Cl)CC1: CC(=O)[C-]1CCC(Cl)CC1; 41.1
C=C[CH]C(=O)c1cccc(S(C)(=O)=O)c1: C=C[CH-]C(=O)c1cccc(S(C)(=O)=O)c1; 55.1
[CH2]S(=O)(=O)c1cccc(C(=O)CC=C)c1: C=CCC(=O)c1cccc(S([CH2-])(=O)=O)c1; 60.6